Bond lengths and angles of CC(C)C[C@@H](C#N)c1ccccc1 (computed, isolated molecules, atoms numbered as in the SMILES, hydrogens last):

| bond | length (Å) |
| --- | --- |
| C1-C2 | 1.524 |
| C2-C3 | 1.524 |
| C2-C4 | 1.526 |
| C4-C5 | 1.540 |
| C5-C6 | 1.467 |
| C6#N7 | 1.157 |
| C5-C8 | 1.515 |
| C8:C9 | 1.394 |
| C9:C10 | 1.390 |
| C10:C11 | 1.391 |
| C11:C12 | 1.390 |
| C12:C13 | 1.391 |
| C13:C8 | 1.392 |

| angle | value (degrees) |
| --- | --- |
| C1-C2-C3 | 110.5 |
| C1-C2-C4 | 109.2 |
| C3-C2-C4 | 112.0 |
| C2-C4-C5 | 115.3 |
| C4-C5-C6 | 110.1 |
| C4-C5-C8 | 110.9 |
| C6-C5-C8 | 111.7 |
| C5-C6-N7 | 178.4 |
| C5-C8-C9 | 118.8 |
| C5-C8-C13 | 121.8 |
| C9-C8-C13 | 119.3 |
| C8-C9-C10 | 120.5 |
| C9-C10-C11 | 120.0 |
| C10-C11-C12 | 119.7 |